Geometry and vibrations of COC(=O)NNc1[nH]cc2ccccc12, C10H11N3O2 (computed, isolated molecules, Å, at the energy minimum)

26
COC(=O)NNc1[nH]cc2ccccc12
C 2.19 -0.86 4.07
C -1.39 -0.95 -2.07
H -0.41 3.21 -0.24
C -1.26 1.40 -1.27
C 0.56 0.14 -0.77
C -0.36 2.18 -0.56
H -2.99 2.63 -1.75
H 1.70 -1.46 -1.31
H -3.18 -1.43 -3.11
C -2.54 1.65 -1.83
H 0.69 -2.01 0.86
H 1.72 0.11 4.21
N 0.72 1.40 -0.29
H 3.27 -0.75 4.04
C -3.20 0.64 -2.47
N 1.58 -0.80 -0.56
C 2.02 -0.80 1.75
H 1.54 1.66 0.24
N 1.53 -1.48 0.67
H 1.90 -1.53 4.87
O 1.71 -1.48 2.87
C -2.62 -0.66 -2.59
C -0.68 0.09 -1.40
H -0.96 -1.94 -2.18
O 2.64 0.23 1.72
H -4.17 0.82 -2.90

Frequencies (harmonic, cm-1): 29, 56, 80, 116, 139, 158, 171, 214, 245, 274, 372, 395, 432, 471, 495, 534, 567, 571, 588, 632, 667, 692, 717, 752, 762, 765, 767, 797, 831, 846, 905, 959, 982, 990, 1007, 1042, 1077, 1121, 1159, 1175, 1190, 1196, 1230, 1250, 1263, 1287, 1355, 1394, 1417, 1435, 1471, 1489, 1494, 1498, 1512, 1525, 1542, 1578, 1594, 1678, 1802, 3067, 3150, 3168, 3179, 3180, 3191, 3203, 3274, 3539, 3609, 3612
Zero-point energy: 130.0 kcal/mol
Entropy at 298.15 K (vibrations below 60 cm^-1 counted as 60): 475.4 J/(mol K)
Rotational constants (GHz): 1.465, 0.315, 0.294